Geometry (calculated, isolated molecules, Å, at the energy minimum):

CN(CCCl)C(=O)C[S@@](C)=O, C6H12ClNO2S:

23
C6H12ClNO2S
C -2.24 -0.22 -0.22
N -0.79 -0.29 -0.07
C -0.29 -1.24 0.90
C -0.55 -2.69 0.51
Cl 0.29 -3.11 -1.01
C -0.03 0.40 -0.96
O -0.53 1.12 -1.81
C 1.47 0.32 -0.85
S 2.20 1.39 0.42
C 1.28 2.88 0.05
O 1.72 0.91 1.75
H -2.70 -0.36 0.75
H -2.60 -0.99 -0.91
H -2.50 0.75 -0.63
H 0.76 -1.07 1.09
H -0.80 -1.06 1.85
H -1.60 -2.89 0.35
H -0.17 -3.35 1.28
H 1.87 0.67 -1.80
H 1.86 -0.68 -0.65
H 1.66 3.64 0.72
H 0.22 2.71 0.22
H 1.46 3.16 -0.99

Rotational constants (GHz): 1.225, 0.535, 0.480

COc1cc(SCc2cc(S(N)(=O)=O)ncn2)cc2c1OCO2, C13H13N3O5S2:

36
C13H13N3O5S2
C 0.38 -3.54 -0.15
O -0.70 -2.61 -0.13
C -0.57 -1.54 0.69
C 0.64 -1.08 1.24
C 0.68 0.07 2.02
S 2.27 0.69 2.48
C 2.31 2.24 1.50
C 1.58 2.11 0.20
C 1.83 1.06 -0.68
C 0.94 0.93 -1.73
S 1.05 -0.47 -2.83
N -0.43 -1.13 -2.84
O 1.93 -1.40 -2.19
O 1.31 0.04 -4.13
N -0.06 1.78 -1.96
C -0.16 2.79 -1.11
N 0.59 2.99 -0.02
C -0.47 0.80 2.33
C -1.64 0.34 1.77
C -1.70 -0.79 0.97
O -2.99 -1.03 0.58
C -3.67 0.18 0.91
O -2.91 0.83 1.92
H 0.02 -4.39 -0.72
H 1.25 -3.11 -0.65
H 0.63 -3.85 0.86
H 1.57 -1.58 0.99
H 3.37 2.44 1.34
H 1.88 3.07 2.06
H 2.62 0.35 -0.52
H -1.13 -0.52 -3.22
H -0.69 -1.60 -1.97
H -0.94 3.51 -1.29
H -0.44 1.68 2.95
H -4.65 -0.06 1.30
H -3.71 0.81 0.03

Rotational constants (GHz): 0.281, 0.236, 0.194

CO[C@@](O)(COc1ccccc1)SC, C10H14O3S:

28
C10H14O3S
C 0.23 -0.98 3.57
O 0.37 -0.84 2.16
C -0.81 -0.92 1.43
O -1.81 -0.08 1.92
C -0.46 -0.55 0.00
O -0.16 0.83 0.01
C 0.14 1.42 -1.18
C 0.41 2.78 -1.13
C 0.73 3.47 -2.30
C 0.79 2.79 -3.52
C 0.52 1.44 -3.56
C 0.20 0.73 -2.40
S -1.58 -2.59 1.50
C -0.10 -3.60 1.26
H -0.39 -0.19 3.98
H -0.22 -1.94 3.81
H 1.23 -0.92 3.97
H -1.60 0.80 1.60
H -1.32 -0.76 -0.64
H 0.40 -1.14 -0.33
H 0.37 3.29 -0.18
H 0.94 4.52 -2.25
H 1.04 3.33 -4.42
H 0.56 0.90 -4.50
H -0.01 -0.32 -2.45
H 0.32 -3.46 0.27
H 0.64 -3.38 2.01
H -0.43 -4.63 1.36

Rotational constants (GHz): 1.416, 0.286, 0.261

OCC/C=N/CCO, C5H11NO2:

19
C5H11NO2
O -0.99 2.26 -1.14
C -1.90 1.48 -0.41
C -1.91 0.02 -0.86
C -0.60 -0.68 -0.65
N 0.46 -0.05 -0.32
C 1.67 -0.83 -0.13
C 2.19 -0.59 1.28
O 1.27 -1.03 2.26
H -0.12 1.88 -0.96
H -1.68 1.52 0.66
H -2.88 1.91 -0.56
H -2.16 -0.03 -1.92
H -2.68 -0.53 -0.32
H -0.58 -1.76 -0.81
H 2.42 -0.48 -0.84
H 1.49 -1.90 -0.28
H 3.10 -1.17 1.43
H 2.43 0.47 1.40
H 0.48 -0.49 2.17

Rotational constants (GHz): 3.687, 0.980, 0.960

OCC/C=N\CCO, C5H11NO2:

19
C5H11NO2
O -1.70 -1.53 -0.84
C -2.38 -0.86 0.20
C -1.64 0.40 0.66
C -0.33 0.01 1.27
N 0.84 0.11 0.78
C 1.02 0.73 -0.53
C 2.50 0.73 -0.84
O 3.02 -0.59 -0.77
H -0.86 -1.86 -0.50
H -2.55 -1.52 1.05
H -3.35 -0.58 -0.21
H -2.25 0.91 1.41
H -1.50 1.06 -0.19
H -0.39 -0.47 2.25
H 0.64 1.76 -0.53
H 0.48 0.17 -1.30
H 2.68 1.08 -1.85
H 3.02 1.39 -0.14
H 2.76 -0.92 0.09

Rotational constants (GHz): 3.825, 1.002, 0.906

CN(C)c1c[nH]c(C2CC2)n1, C8H13N3:

24
C8H13N3
C 3.14 1.03 -0.62
N 1.72 1.29 -0.47
C 1.43 2.27 0.57
C 0.94 0.14 -0.41
C 1.30 -1.15 -0.72
N 0.12 -1.87 -0.57
C -0.84 -1.02 -0.17
C -2.22 -1.44 0.12
C -3.34 -0.46 -0.16
C -2.95 -0.76 1.25
N -0.38 0.21 -0.06
H 3.30 0.46 -1.54
H 3.55 0.46 0.22
H 3.67 1.97 -0.71
H 1.98 3.18 0.35
H 0.37 2.47 0.58
H 1.73 1.91 1.57
H 2.21 -1.60 -1.03
H 0.01 -2.86 -0.70
H -2.43 -2.49 -0.05
H -3.03 0.49 -0.56
H -4.27 -0.86 -0.54
H -2.39 -0.01 1.78
H -3.62 -1.37 1.85

Rotational constants (GHz): 2.479, 0.668, 0.557